## Enthalpies of homolysis, calculated (gas phase, 298.15 K, machine-learned potential, ±2 kJ/mol)

### CC(C)(C)C(O)(O)Cc1ccco1

bond: radicals formed; enthalpy of homolysis (kJ/mol)
C-C: [CH3] + C[C](C)C(O)(O)Cc1ccco1; 361
C-C: C[C](C)C + O[C](O)Cc1ccco1; 349
C-O: CC(C)(C)[C](O)Cc1ccco1 + [OH]; 415
C-C: CC(C)(C)[C](O)O + [CH2]c1ccco1; 302
C-C: [CH2]C(O)(O)C(C)(C)C + [c]1ccco1; 474
C-H: [CH2]C(C)(C)C(O)(O)Cc1ccco1 + [H]; 424
O-H: CC(C)(C)C([O])(O)Cc1ccco1 + [H]; 445
C-H: CC(C)(C)C(O)(O)[CH]c1ccco1 + [H]; 366
C-H: CC(C)(C)C(O)(O)Cc1[c]cco1 + [H]; 503
C-H: CC(C)(C)C(O)(O)Cc1c[c]co1 + [H]; 501
C-H: CC(C)(C)C(O)(O)Cc1cc[c]o1 + [H]; 502

### CC(C)(C)C(O)(O)Cc1ccncc1

C-C: [CH3] + C[C](C)C(O)(O)Cc1ccncc1; 361
C-C: C[C](C)C + O[C](O)Cc1ccncc1; 358
C-O: CC(C)(C)[C](O)Cc1ccncc1 + [OH]; 417
C-C: CC(C)(C)[C](O)O + [CH2]c1ccncc1; 321
C-C: [CH2]C(O)(O)C(C)(C)C + [c]1ccncc1; 436
C-H: [CH2]C(C)(C)C(O)(O)Cc1ccncc1 + [H]; 424
O-H: CC(C)(C)C([O])(O)Cc1ccncc1 + [H]; 446
C-H: CC(C)(C)C(O)(O)[CH]c1ccncc1 + [H]; 384
C-H: CC(C)(C)C(O)(O)Cc1[c]cncc1 + [H]; 473
C-H: CC(C)(C)C(O)(O)Cc1c[c]ncc1 + [H]; 449

### CC(C)(O)O

C-C: [CH3] + C[C](O)O; 374
C-O: C[C](C)O + [OH]; 421
C-H: [CH2]C(C)(O)O + [H]; 433
O-H: CC(C)([O])O + [H]; 448

### CC(C)C(C)(O)O

C-C: [CH3] + C[CH]C(C)(O)O; 371
C-C: C[CH]C + C[C](O)O; 361
C-C: CC(C)[C](O)O + [CH3]; 370
C-O: C[C](O)C(C)C + [OH]; 421
C-H: [CH2]C(C)C(C)(O)O + [H]; 424
C-H: C[C](C)C(C)(O)O + [H]; 407
C-H: [CH2]C(O)(O)C(C)C + [H]; 430
O-H: CC(C)C(C)([O])O + [H]; 444